**Computed conformers (gas phase, atoms numbered as in the SMILES, hydrogens last, ±0.1 kcal/mol)**

**C=CC(C=C)N/C=C\O**

| conformer | shape | energy above the lowest (kcal/mol) |
| --- | --- | --- |
| 1 | C1-C2-C3-C4 -117°; C2-C3-C4-C5 123°; C2-C3-N6-C7 -66°; C3-N6-C7-C8 124°; C7-C8-O9-H20 -1° | 0.00 |
| 2 | C1-C2-C3-C4 -109°; C2-C3-C4-C5 -109°; C2-C3-N6-C7 174°; C3-N6-C7-C8 125°; C7-C8-O9-H20 -1° | 0.13 |
| 3 | C1-C2-C3-C4 -118°; C2-C3-C4-C5 22°; C2-C3-N6-C7 -167°; C3-N6-C7-C8 -120°; C7-C8-O9-H20 0° | 0.49 |
| 4 | C1-C2-C3-C4 -113°; C2-C3-C4-C5 -108°; C2-C3-N6-C7 -64°; C3-N6-C7-C8 -143°; C7-C8-O9-H20 169° | 1.38 |
| 5 | C1-C2-C3-C4 -115°; C2-C3-C4-C5 12°; C2-C3-N6-C7 66°; C3-N6-C7-C8 -143°; C7-C8-O9-H20 170° | 1.88 |

**CC(C)[C@H]1COC(=O)[C@@H]1c1ccc(F)cc1**

| conformer | shape | energy above the lowest (kcal/mol) |
| --- | --- | --- |
| 1 | C1-C2-C4-C5 -179°; C7-C9-C10-C11 -65° | 0.00 |
| 2 | C1-C2-C4-C5 -74°; C7-C9-C10-C11 -56° | 0.85 |
| 3 | C1-C2-C4-C5 175°; C7-C9-C10-C11 157° | 0.96 |
| 4 | C1-C2-C4-C5 -55°; C7-C9-C10-C11 -25° | 1.16 |
| 5 | C1-C2-C4-C5 -60°; C7-C9-C10-C11 -68° | 1.66 |